Proton affinities (calculated, gas phase, 298.15 K, machine-learned potential, ±2 kJ/mol):

CC(C)(C)c1cc(Cl)cc(C=O)c1

{"ion_formed": "CC(C)(C)c1cc(Cl)cc(C=[OH+])c1", "atom": "O", "proton_affinity_kj_per_mol": 836}

CC(C)(C)c1cc(F)cc(S)c1

{"ion_formed": "CC(C)(C)c1cc(F)cc([SH2+])c1", "atom": "S", "proton_affinity_kj_per_mol": 788}

CC(C)(C)c1cc(N)cc(C#N)c1

{"ion_formed": "CC(C)(C)c1cc([NH3+])cc(C#N)c1", "atom": "N", "proton_affinity_kj_per_mol": 853}
{"ion_formed": "CC(C)(C)c1cc(N)cc(C#[NH+])c1", "atom": "N", "proton_affinity_kj_per_mol": 839}